## Geometry (computed, isolated molecules, Å, at the energy minimum)

23
C9H8F3NO2
F -1.11 0.11 -2.97
H -0.75 2.17 1.72
C -0.30 -2.25 -0.12
C -1.05 -1.15 -0.52
F -0.66 -1.98 -3.14
N 1.67 2.19 -0.07
H -0.44 -3.20 -0.61
C 0.61 -2.08 0.91
H 1.37 1.36 -0.54
H 1.47 -0.72 2.33
H 2.39 2.76 -0.48
C -0.00 0.25 1.12
C 0.18 1.59 1.78
F -2.65 -1.27 -3.57
O 1.69 3.44 1.81
H 0.42 1.48 2.83
C -0.92 0.09 0.09
C 1.26 2.49 1.19
H 1.20 -2.92 1.24
C -1.61 -1.12 -2.78
O -2.02 -1.31 -1.51
H -1.54 0.91 -0.24
C 0.76 -0.84 1.53

Structure: NC(=O)Cc1cccc(OC(F)(F)F)c1

18
C4H10N2OS
H 1.59 1.46 2.29
C 2.23 -0.47 -1.09
H 2.16 -1.35 -0.46
N -0.30 -0.51 -0.37
N -2.31 -1.86 -0.24
H 1.71 -0.67 -2.03
H 0.40 2.64 0.26
H -1.76 -0.44 1.14
H -2.28 0.19 -0.42
H -1.17 1.88 0.59
H -2.24 -2.03 -1.23
S 0.26 1.60 2.44
H 3.26 -0.20 -1.28
H -1.79 -2.60 0.21
O 1.66 0.66 -0.44
C -0.09 1.75 0.66
C 0.36 0.54 -0.09
C -1.69 -0.59 0.06

Structure: CO/C(CS)=N/CN

18
C4H10N2OS
H -1.03 1.99 0.91
H 3.03 -0.72 0.81
H -1.70 -0.09 2.36
H 0.66 1.97 1.43
H 0.25 -0.69 -2.25
N -1.75 -1.09 -2.62
H 1.95 -0.03 2.04
C -0.22 1.35 1.23
C 0.01 0.33 0.16
H -2.59 -1.31 -2.11
H 2.61 1.00 0.73
O 1.17 -0.38 0.14
S -0.64 0.58 2.83
C -0.66 -0.93 -1.69
C 2.24 0.00 0.99
H -1.93 -0.20 -3.08
N -0.90 0.11 -0.69
H -0.48 -1.88 -1.19

Structure: CO/C(CS)=N\CN

28
C12H11F3O2
O 0.18 -1.18 2.93
C -0.69 -1.80 2.37
C 1.24 0.70 0.59
C -1.22 0.19 0.89
H 1.21 -0.71 -3.00
F 4.30 -1.00 -2.12
F 4.50 1.13 -1.91
H 3.32 1.10 0.25
C 0.06 -0.32 -1.23
C -2.36 0.86 0.14
C 2.39 0.20 -1.46
F 3.41 0.30 -3.58
H -2.72 0.25 -0.69
H -1.03 0.76 1.80
C 1.21 -0.32 -2.00
C -1.60 -1.23 1.32
C 0.05 0.19 0.07
C 3.65 0.16 -2.27
O -3.62 1.00 2.18
C 2.40 0.70 -0.17
C -3.55 1.20 1.00
H -4.39 1.68 0.46
H -1.61 -1.91 0.46
H 1.25 1.07 1.60
H -0.88 -2.86 2.62
H -2.03 1.80 -0.32
H -0.85 -0.72 -1.66
H -2.61 -1.24 1.74

Structure: O=CCC(CC=O)c1ccc(C(F)(F)F)cc1

19
C8H8O3
O 0.11 -0.01 -1.65
C -1.85 -0.40 -0.66
H -0.05 2.40 -0.48
H -2.30 -2.19 -1.96
H 0.81 -1.71 2.45
O 0.62 0.26 2.05
C -1.64 -1.39 -1.68
H 0.13 -1.54 -3.04
C 0.80 1.23 1.07
C 1.08 -1.03 1.65
C -0.44 -1.10 -2.24
H -1.19 1.88 0.75
C -0.76 0.41 -0.68
H 2.17 -1.03 1.53
H -2.69 -0.31 0.00
O 2.97 2.44 1.00
H 0.61 -1.35 0.72
C -0.34 1.56 0.15
C 1.96 1.87 1.03

Structure: COC(=C=O)Cc1ccco1

20
C7H11NO
H 0.46 1.82 -3.04
H 2.26 3.46 -2.85
O -0.74 -3.26 1.27
C -1.04 -2.11 1.55
H -2.18 -2.72 3.26
N 0.64 -0.22 -1.18
H 1.39 -0.48 -1.79
C 0.94 2.00 -2.09
H -2.77 -1.24 2.47
H 0.47 -2.18 -0.55
C -1.89 -1.80 2.76
C -0.61 -0.96 0.76
C 1.93 2.89 -1.99
H -1.32 -1.17 3.45
C 0.18 -1.17 -0.32
H -0.93 0.03 1.06
H -0.62 1.36 -0.79
H 2.43 3.07 -1.05
C 0.45 1.19 -0.93
H 0.95 1.50 -0.01

Structure: C=CCN/C=C/C(C)=O